Geometry (calculated, gas phase, Å, at the energy minimum):

32
C12H10F4N2O3S
C -0.4277 -2.2761 -1.4001
F 2.8416 3.0103 0.1945
H -2.3940 -5.4240 -1.2983
H 0.4535 4.5057 3.2736
C -0.3992 -0.7491 0.2767
N 0.2732 3.1380 1.7414
H -0.7106 1.0710 3.1319
C 0.0942 -1.3648 -2.3429
F -1.2181 -1.3091 2.4148
H -1.9466 -4.3345 0.0552
C -0.4539 0.8597 2.1057
C 0.4470 1.5171 -0.0237
H 0.8009 0.6305 -2.5969
C 0.1894 3.4603 3.1490
C 0.1119 1.8659 1.2756
S -0.7460 -3.9520 -1.9260
C -2.1770 -4.3999 -1.0028
N -0.6781 -2.0048 -0.1466
O 0.3470 -4.7718 -1.4981
C 2.2907 2.6205 -0.9613
O -1.0852 -3.8858 -3.3183
H 0.8441 3.7377 1.1766
C 0.1703 0.2466 -0.5590
F 2.8798 1.4807 -1.3050
C 0.4012 -0.1032 -1.9138
H -0.8265 3.3275 3.5191
H 0.2269 -1.6744 -3.3684
H 0.8668 2.8558 3.7569
F 2.5609 3.5325 -1.8749
O 0.9460 2.5165 -0.8749
H -2.9946 -3.7387 -1.2741
C -0.6879 -0.3882 1.6140
SMILES: CNc1cc(F)c2nc(S(C)(=O)=O)ccc2c1OC(F)(F)F

19
C8H7FN2S
H 1.9781 -0.0916 1.1087
C 0.0629 -0.4689 2.7916
H -2.9619 -0.3366 -0.2700
H -1.6242 -0.1621 1.6157
C -2.2006 -0.0769 -0.9875
N -0.6754 -0.4864 1.5479
C -0.2072 0.3652 -2.0622
C -0.0426 -0.1383 0.3747
H 0.8412 -1.2302 2.7701
F 3.2310 0.4493 -1.0012
C 1.2057 0.5128 -2.1496
C -0.8319 0.0344 -0.8138
S -2.5597 0.2370 -2.6032
H 0.5319 0.4994 2.9908
H -0.6172 -0.7070 3.6040
C 1.8931 0.3266 -0.9959
C 1.3165 0.0141 0.2635
H 1.6943 0.7532 -3.0794
N -1.0341 0.5059 -3.1043
SMILES: CNc1cc(F)cc2nscc12